Geometry, computed (isolated molecules, Å, at the energy minimum)

CC(=O)[C@@H]1[C@@H]2[C@@H](CS[C@H](S(=O)(=O)Nc3n[nH]cc3N)[C@@H]2O)C[C@@H]1F, C13H19FN4O4S2:

Rotational constants (GHz): 0.446, 0.114, 0.105

43
CC(=O)[C@@H]1[C@@H]2[C@@H](CS[C@H](S(=O)(=O)Nc3n[nH]cc3N)[C@@H]2O)C[C@@H]1F C13H19FN4O4S2
C -0.907 0.254 0.170
C -4.045 -0.695 1.808
H 2.149 2.729 -2.029
S -1.779 0.733 1.661
C 2.140 1.795 -2.596
O -1.339 -0.144 2.701
O 0.848 1.966 0.545
C 0.583 0.593 0.317
C -3.624 -2.041 1.867
N -5.295 -0.532 2.214
H 5.426 -0.753 -1.403
H 1.144 -0.884 -1.085
H 0.710 0.240 -3.003
O -1.660 2.154 1.809
C 3.603 -0.816 -0.309
N -2.372 -2.541 1.454
H 2.203 2.027 -3.658
H -4.896 -3.748 2.556
C -0.340 1.829 -2.054
N -5.701 -1.776 2.516
H -3.891 1.244 1.138
C 2.838 0.403 -0.791
H -2.383 -3.546 1.372
C 0.904 0.968 -2.216
H -6.642 -1.915 2.830
O 3.025 -1.792 0.115
H 4.257 1.472 -2.099
H -0.131 2.721 -1.471
H -1.643 -2.264 2.099
C -4.733 -2.706 2.345
H 5.534 -1.585 0.164
H 3.013 1.197 -0.056
N -3.341 0.422 1.334
C 1.326 0.181 -0.943
H 5.457 0.196 0.079
C 3.303 0.949 -2.134
H 0.188 2.316 1.157
H -0.727 2.128 -3.028
F 3.464 -0.123 -3.021
C 5.105 -0.737 -0.361
H -1.013 -0.832 0.155
H 0.955 -0.008 1.154
S -1.717 0.922 -1.304

C=C(C)CO/C=C/Br, C6H9BrO:

Rotational constants (GHz): 5.924, 0.384, 0.372

17
C=C(C)CO/C=C/Br C6H9BrO
C -2.128 0.106 0.775
C 2.336 0.869 -0.118
O -1.058 0.470 0.038
H 3.122 1.190 -0.786
C 0.959 0.080 -2.042
H 1.778 0.457 -2.650
H -1.304 -1.360 2.113
C 1.222 0.303 -0.585
H -3.018 0.640 0.476
C 0.169 -0.183 0.359
H 0.440 0.035 1.395
H 0.038 0.576 -2.344
H 2.487 1.020 0.942
Br -3.757 -1.160 2.664
H 0.834 -0.985 -2.249
C -2.147 -0.794 1.761
H 0.028 -1.264 0.252

C#C[C@@H]1CCOC[C@H](Br)C1, C8H11BrO:

Rotational constants (GHz): 1.391, 0.550, 0.412

21
C#C[C@@H]1CCOC[C@H](Br)C1 C8H11BrO
C 1.528 1.317 -0.090
H 1.192 -0.407 -1.853
C 0.491 -1.749 -0.303
H 0.904 -2.189 0.602
H -0.380 1.278 -1.128
H -1.462 -1.707 0.553
H -1.329 -0.821 -0.954
H -0.046 0.120 1.646
C -3.087 1.094 1.519
Br 0.119 -3.273 -1.472
H -0.295 2.361 0.240
H 1.928 1.831 -0.970
C -1.984 0.734 1.191
O 2.068 0.010 -0.007
H 1.906 1.823 0.796
H 2.401 -1.550 -1.256
C 0.004 1.373 -0.111
C -0.658 0.290 0.756
C -0.817 -1.036 -0.014
H -4.056 1.410 1.817
C 1.573 -0.909 -0.959

N#C[C@@H]1CN1c1ccc(C(F)(F)F)cc1, C10H7F3N2:

Rotational constants (GHz): 1.446, 0.307, 0.285

22
N#C[C@@H]1CN1c1ccc(C(F)(F)F)cc1 C10H7F3N2
C -1.846 0.433 -2.428
H -0.247 2.032 2.062
C -0.909 0.874 0.384
C 0.234 -1.223 0.039
H 1.790 -1.680 1.437
C 1.029 -0.971 1.146
H 0.366 -2.131 -0.533
F 1.969 1.764 3.231
F 2.844 -0.199 3.065
H -2.862 0.489 -2.790
N 1.533 -0.434 -3.140
C 0.856 0.201 1.873
N -1.585 -0.590 -1.438
C -0.732 -0.297 -0.349
C 0.395 -0.568 -2.983
C 1.684 0.463 3.093
F 1.050 0.089 4.215
H -1.311 1.370 -2.336
H -1.666 1.586 0.087
H -1.453 -1.567 -3.355
C -0.116 1.121 1.496
C -1.022 -0.763 -2.778